**Calculated heats of reaction (gas phase, 298.15 K, from a machine-learned potential, ±2 kJ/mol)**

reaction	type	reaction enthalpy (kJ/mol)
C=CCOCOC + Cl ⇌ COCOCC(C)Cl	addition of hydrogen chloride to the C=C bond	-76.5
O=CC1NC1F + OO ⇌ O=C(O)C1NC1F + O	oxidation of the C(=O)-H group with hydrogen peroxide	-367.7
C[N+](C)([O-])CCC#N + C ⇌ C#N + CCC[N+](C)(C)[O-]	exchange of groups with methane	41.1
NC(Br)C(=O)NCS + O ⇌ NC(Br)C(=O)O + NCS	hydrolysis of the C(=O)-N bond	31.8
C=CC1CCC1B(O)O + C=CC=C ⇌ OB(O)C1CCC1C1CC=CCC1	Diels-Alder reaction with 1,3-butadiene	-163.2
[N-]=[N+]=CCC=CCF + Br ⇌ [N-]=[N+]=CCCC(Br)CF	addition of hydrogen bromide to the C=C bond	-72.0
C#CCN=CCF + C ⇌ C#CCN=C + CCF	exchange of groups with methane	19.6
ON=CCNC1CCC1 + [H][H] ⇌ ONCCNC1CCC1	hydrogenation of the C=N bond	-64.1